**Calculated conformers (gas phase, atoms numbered as in the SMILES, hydrogens last, ±0.1 kcal/mol)**

**CSc1cc(NC(=O)c2nnn[nH]2)ccc1O[C@@H](C)N**

conformer  shape                                                                                        relative energy (kcal/mol)
1          C1-S2-C3-C4 4°; C4-C5-N6-C7 178°; C5-N6-C7-O8 0°; N6-C7-C9-N10 -1°; C15-C16-O17-C18 -98°     0.00
2          C1-S2-C3-C4 120°; C4-C5-N6-C7 -178°; C5-N6-C7-O8 0°; N6-C7-C9-N10 0°; C15-C16-O17-C18 63°    0.95
3          C1-S2-C3-C4 119°; C4-C5-N6-C7 -178°; C5-N6-C7-O8 0°; N6-C7-C9-N10 0°; C15-C16-O17-C18 84°    1.39
4          C1-S2-C3-C4 -120°; C4-C5-N6-C7 177°; C5-N6-C7-O8 0°; N6-C7-C9-N10 0°; C15-C16-O17-C18 -106°  3.14

**CC#C[C@@H](CO)Cc1ccc([N+](=O)[O-])cc1**

conformer  shape                                                                                           relative energy (kcal/mol)
1          C3-C4-C5-O6 63°; C4-C5-O6-H23 -59°; C3-C4-C7-C8 176°; C4-C7-C8-C9 95°; C10-C11-N12-O13 -179°    0.00
2          C3-C4-C5-O6 59°; C4-C5-O6-H23 -59°; C3-C4-C7-C8 59°; C4-C7-C8-C9 82°; C10-C11-N12-O13 180°      0.38
3          C3-C4-C5-O6 60°; C4-C5-O6-H23 -58°; C3-C4-C7-C8 60°; C4-C7-C8-C9 85°; C10-C11-N12-O13 -179°     0.39
4          C3-C4-C5-O6 -179°; C4-C5-O6-H23 175°; C3-C4-C7-C8 -64°; C4-C7-C8-C9 87°; C10-C11-N12-O13 -178°  0.57
5          C3-C4-C5-O6 -58°; C4-C5-O6-H23 55°; C3-C4-C7-C8 175°; C4-C7-C8-C9 106°; C10-C11-N12-O13 -179°   1.08

**C#C[C@@H]1CC[C@H](O)C1=O**

conformer  shape                                               relative energy (kcal/mol)
1          C5-C6-O7-H17 -140°; hydrogen bond O7-H···O9 2.25 Å  0.00
2          C5-C6-O7-H17 -164°                                  0.98

**N=C(CC=O)OCc1ccc(Cl)cc1**

conformer  shape                                                                                                                relative energy (kcal/mol)
1          N1-C2-C3-C4 4°; C2-C3-C4-O5 -3°; N1-C2-O6-C7 2°; C2-O6-C7-C8 87°; O6-C7-C8-C9 -96°; hydrogen bond N1-H···O5 2.07 Å   0.00
2          N1-C2-C3-C4 -108°; C2-C3-C4-O5 134°; N1-C2-O6-C7 5°; C2-O6-C7-C8 82°; O6-C7-C8-C9 74°                                0.16
3          N1-C2-C3-C4 0°; C2-C3-C4-O5 0°; N1-C2-O6-C7 0°; C2-O6-C7-C8 -180°; O6-C7-C8-C9 -90°; hydrogen bond N1-H···O5 2.08 Å  0.42
4          N1-C2-C3-C4 -117°; C2-C3-C4-O5 128°; N1-C2-O6-C7 1°; C2-O6-C7-C8 178°; O6-C7-C8-C9 -93°                              0.56
5          N1-C2-C3-C4 -111°; C2-C3-C4-O5 127°; N1-C2-O6-C7 2°; C2-O6-C7-C8 177°; O6-C7-C8-C9 -57°                              0.70